Relaxed molecules, calculated positions (Å). Atoms in the order of the SMILES, hydrogens last

## COc1ccc(COC(=O)/C=C/SC)cc1

C11=C12 E: C9 and S13 on opposite sides

atom x y z
C1 4.946 -0.307 -1.634
O2 4.597 -0.505 -0.277
C3 3.315 -0.880 -0.022
C4 3.003 -1.084 1.324
C5 1.725 -1.472 1.682
C6 0.732 -1.662 0.717
C7 -0.651 -2.064 1.125
O8 -1.433 -0.926 1.553
C9 -2.051 -0.246 0.571
O10 -2.004 -0.555 -0.598
C11 -2.787 0.903 1.122
C12 -3.475 1.692 0.287
S13 -4.413 3.058 0.787
C14 -4.952 3.675 -0.819
C15 1.056 -1.453 -0.617
C16 2.340 -1.066 -0.997
H17 4.353 0.493 -2.082
H18 4.816 -1.223 -2.212
H19 5.994 -0.025 -1.633
H20 3.776 -0.936 2.063
H21 1.490 -1.632 2.727
H22 -1.174 -2.561 0.312
H23 -0.628 -2.709 1.999
H24 -2.749 1.066 2.189
H25 -3.463 1.464 -0.773
H26 -5.597 4.527 -0.621
H27 -5.518 2.916 -1.351
H28 -4.101 4.000 -1.411
H29 0.291 -1.576 -1.372
H30 2.559 -0.912 -2.042

## OCC[C@@H]1C=C(c2cccs2)C1

atom x y z
O1 -2.112 -2.720 -2.453
C2 -2.011 -2.676 -1.033
C3 -0.575 -2.361 -0.677
C4 -0.143 -0.983 -1.148
C5 1.210 -0.501 -0.671
C6 0.706 0.535 0.027
C7 1.243 1.602 0.837
C8 0.535 2.598 1.462
C9 1.363 3.496 2.187
C10 2.685 3.166 2.102
S11 2.931 1.768 1.142
C12 -0.731 0.223 -0.341
H13 -3.022 -2.908 -2.686
H14 -2.302 -3.636 -0.598
H15 -2.673 -1.904 -0.628
H16 0.069 -3.125 -1.119
H17 -0.458 -2.421 0.408
H18 -0.300 -0.891 -2.223
H19 2.215 -0.866 -0.839
H20 -0.540 2.674 1.399
H21 0.996 4.344 2.744
H22 3.526 3.667 2.551
H23 -1.237 0.981 -0.938
H24 -1.370 -0.066 0.496

## Clc1ccc(Cc2ccccc2)cc1

atom x y z
Cl1 2.140 -0.058 4.894
C2 1.266 -0.378 3.433
C3 -0.115 -0.484 3.471
C4 -0.806 -0.739 2.290
C5 -0.135 -0.887 1.080
C6 -0.885 -1.164 -0.199
C7 -0.643 -0.130 -1.275
C8 -0.754 1.231 -0.987
C9 -0.556 2.184 -1.978
C10 -0.238 1.788 -3.274
C11 -0.119 0.436 -3.569
C12 -0.321 -0.515 -2.573
C13 1.255 -0.770 1.070
C14 1.962 -0.519 2.237
H15 -0.639 -0.369 4.409
H16 -1.884 -0.823 2.316
H17 -1.953 -1.215 0.021
H18 -0.600 -2.144 -0.584
H19 -0.988 1.544 0.023
H20 -0.647 3.234 -1.740
H21 -0.080 2.529 -4.046
H22 0.133 0.119 -4.572
H23 -0.226 -1.568 -2.807
H24 1.792 -0.867 0.135
H25 3.038 -0.429 2.229

## C=CCCN(C=O)C[SiH3]

atom x y z
C1 -0.225 -0.506 -2.966
C2 0.885 -0.126 -2.337
C3 1.372 -0.723 -1.055
C4 1.205 0.246 0.122
N5 -0.179 0.523 0.438
C6 -0.791 1.658 0.029
O7 -1.961 1.921 0.230
C8 -0.962 -0.484 1.144
Si9 -0.869 -0.233 3.011
H10 -0.837 -1.313 -2.584
H11 -0.552 -0.023 -3.876
H12 1.470 0.694 -2.742
H13 0.832 -1.649 -0.849
H14 2.430 -0.978 -1.133
H15 1.695 -0.158 1.009
H16 1.692 1.193 -0.113
H17 -0.110 2.334 -0.506
H18 -0.607 -1.476 0.863
H19 -1.998 -0.395 0.815
H20 0.545 -0.319 3.435
H21 -1.638 -1.287 3.700
H22 -1.395 1.096 3.361